## Isomers, computed (gas phase, 298.15 K)

### C8H9N (±0.8 kJ/mol)

isomer: enthalpy above the lowest of these (kJ/mol)
C#C/N=C\C=C/C1CC1: 15
C#C/N=C/C=C\C1CC1: 9
C#C/N=C\C=C\C1CC1: 2
C#C/N=C/C=C/C1CC1: 0

### C8H7Cl (±0.8 kJ/mol)

Cl[C@@H]1C=CC2=CC=C[C@@H]21: 3
Cl[C@@H]1C=CC2=CC=C[C@H]21: 0

### C13H14O2 (±3 kJ/mol)

C=CO[C@@H](/C=C/C(C)=O)c1ccccc1: 130
C=C(/C=C/c1ccc(OC)cc1)C(C)=O: 116
COC(=O)CC=C=Cc1ccc(C)cc1: 103
COC(=O)[C@@H]1C[C@H]1/C=C/c1ccccc1: 77
C=CCC(=O)C(=O)Cc1ccc(C)cc1: 60
C=CC/C(O)=C/C(=O)Cc1ccccc1: 42
C=C(/C=C/Cc1ccccc1)CC(=O)O: 16
C=C[C@@H]1C[C@@H](Cc2ccccc2)C(=O)O1: 0

### C11H19F (±0.9 kJ/mol)

F[C@@H]1CC[C@H]2CCCCC[C@H]2C1: 12
F[C@@H]1CC[C@@H]2CCCCC[C@@H]2C1: 7
F[C@@H]1CC[C@H]2CCCCC[C@@H]2C1: 0
F[C@@H]1CC[C@@H]2CCCCC[C@H]2C1: 0

### C5H9NOS (±1.5 kJ/mol)

CN(C)CC(S)=C=O: 138
C1C[C@@H]2SCO[C@@H]2N1: 41
CC(=O)NC/C=C\S: 6
C=CCSCC(N)=O: 0

### C8H12O (±1.7 kJ/mol)

C=CCC=C=CCCO: 88
C=CC[C@@H]1CC[C@H]1C=O: 14
CC(=O)C#CCC(C)C: 10
CCCC=C=CC(C)=O: 0

### C6H14BNO2 (±0.8 kJ/mol)

CC[C@@H]1NCC[C@@H]1B(O)O: 3
CC[C@@H]1NCC[C@H]1B(O)O: 0

### C10H17NO (±0.9 kJ/mol)

CC(=O)N[C@@H]1CCC[C@H]2CC[C@@H]21: 24
CC(=O)N[C@@H]1CCC[C@@H]2CC[C@H]21: 20
CC(=O)N[C@@H]1CCC[C@@H]2CC[C@@H]21: 1
CC(=O)N[C@@H]1CCC[C@H]2CC[C@H]21: 0